# Calculated isomers (gas phase, 298.15 K, from a machine-learned potential, ±0.3 kcal/mol)

## C15H14ClN

| isomer | ΔH relative to the lowest isomer listed (kcal/mol) |
| --- | --- |
| Nc1ccc(/C=C/c2cccc(CCl)c2)cc1 | 0.0 |
| Nc1ccc(/C=C\c2cccc(CCl)c2)cc1 | 2.3 |

## C6H12O3

| isomer | ΔH relative to the lowest isomer listed (kcal/mol) |
| --- | --- |
| CO[C@@H](C)COC(C)=O | 0.0 |
| COC(=O)C[C@@H](C)OC | 2.1 |

## C12H10ClNO2

| isomer | ΔH relative to the lowest isomer listed (kcal/mol) |
| --- | --- |
| N#CC[C@@H]1COC(=O)[C@H]1c1ccc(Cl)cc1 | 0.0 |
| N#CC[C@@H]1COC(=O)[C@@H]1c1ccc(Cl)cc1 | 1.0 |

## C18H28Br2F2N2

| isomer | ΔH relative to the lowest isomer listed (kcal/mol) |
| --- | --- |
| C[C@@H](c1cc(Br)n[nH]1)[C@]1(C(F)F)CCCC[C@@](Br)(C(C)(C)C)CC1 | 0.9 |
| C[C@@H](c1cc(Br)n[nH]1)[C@@]1(C(F)F)CCCC[C@](Br)(C(C)(C)C)CC1 | 0.0 |
| C[C@@H](c1cc(Br)n[nH]1)[C@@]1(C(F)F)CCCC[C@@](Br)(C(C)(C)C)CC1 | 0.3 |
| C[C@@H](c1cc(Br)n[nH]1)[C@]1(C(F)F)CCCC[C@](Br)(C(C)(C)C)CC1 | 1.0 |

## C4H8O3

| isomer | ΔH relative to the lowest isomer listed (kcal/mol) |
| --- | --- |
| CC[C@@H]1OCOO1 | 35.5 |
| COC[C@@H]1O[C@@H]1O | 5.8 |
| C[C@@H](CC=O)OO | 33.5 |
| CO[C@@H]1O[C@H]1CO | 6.6 |
| OC[C@@H]1O[C@H]1CO | 0.0 |
| OCC1COOC1 | 38.6 |
| CC(C)C(=O)OO | 11.2 |
| CC[C@@H]1COOO1 | 84.7 |

## C11H19N3O2S

| isomer | ΔH relative to the lowest isomer listed (kcal/mol) |
| --- | --- |
| N#C[C@@]12C[C@@H](S(N)(=O)=O)C[C@@H]1CCCCCN2 | 2.1 |
| N#C[C@@]12C[C@H](S(N)(=O)=O)C[C@@H]1CCCCCN2 | 0.0 |
| N#C[C@@]12C[C@@H](S(N)(=O)=O)C[C@H]1CCCCCN2 | 1.8 |
| N#C[C@@]12C[C@H](S(N)(=O)=O)C[C@H]1CCCCCN2 | 0.8 |

## C11H20N2

| isomer | ΔH relative to the lowest isomer listed (kcal/mol) |
| --- | --- |
| NC[C@@]12CC[C@@H]1C[C@H]1CNCC[C@H]12 | 0.0 |
| NC[C@@]12CC[C@@H]1C[C@@H]1CNCC[C@@H]12 | 2.7 |
| NC[C@@]12CC[C@H]1C[C@@H]1CNCC[C@H]12 | 28.7 |
| NC[C@@]12CC[C@@H]1C[C@H]1CNCC[C@@H]12 | 0.0 |

## C14H14N4O2S

| isomer | ΔH relative to the lowest isomer listed (kcal/mol) |
| --- | --- |
| C=C[C@@H](c1nnon1)c1ccccc1C(=O)N[C@]1(C)CS1 | 0.0 |
| C=C[C@@H](c1nnon1)c1ccccc1C(=O)N[C@@]1(C)CS1 | 0.7 |